Conformers, calculated (gas phase, atoms numbered as in the SMILES, hydrogens last, machine-learned potential, ±0.004 eV):

C[C@@H](N[C@]12CCN[C@H]1CNC2)c1cnccc1O

| conformer | shape | relative energy (eV) |
| --- | --- | --- |
| 1 | C1-C2-N3-C4 -154°; C2-N3-C4-C5 45°; C1-C2-C12-C13 95°; C16-C17-O18-H38 167°; hydrogen bond O18-H···N3 1.80 Å | 0.000 |
| 2 | C1-C2-N3-C4 -151°; C2-N3-C4-C5 180°; C1-C2-C12-C13 95°; C16-C17-O18-H38 166°; hydrogen bond O18-H···N3 1.79 Å | 0.028 |
| 3 | C1-C2-N3-C4 -156°; C2-N3-C4-C5 -73°; C1-C2-C12-C13 97°; C16-C17-O18-H38 165°; hydrogen bond O18-H···N3 1.81 Å | 0.069 |
| 4 | C1-C2-N3-C4 -155°; C2-N3-C4-C5 57°; C1-C2-C12-C13 94°; C16-C17-O18-H38 167°; hydrogen bond O18-H···N3 1.79 Å | 0.072 |
| 5 | C1-C2-N3-C4 -144°; C2-N3-C4-C5 176°; C1-C2-C12-C13 -61°; C16-C17-O18-H38 -142°; hydrogen bond O18-H···N10 1.82 Å | 0.131 |

C[C@@H](N[C@@H]1C[C@@H](N(C)C)CN1)[C@H]1N[C@H]2CCCN[C@@H]12

| conformer | shape | relative energy (eV) |
| --- | --- | --- |
| 1 | C1-C2-N3-C4 -83°; C2-N3-C4-C5 -73°; C5-C6-N7-C8 177°; C1-C2-C12-N13 65° | 0.000 |
| 2 | C1-C2-N3-C4 60°; C2-N3-C4-C5 -151°; C5-C6-N7-C8 -66°; C1-C2-C12-N13 64° | 0.032 |
| 3 | C1-C2-N3-C4 57°; C2-N3-C4-C5 -156°; C5-C6-N7-C8 -75°; C1-C2-C12-N13 65° | 0.084 |
| 4 | C1-C2-N3-C4 -135°; C2-N3-C4-C5 -162°; C5-C6-N7-C8 -66°; C1-C2-C12-N13 -176°; hydrogen bond N3-H···N18 2.16 Å | 0.119 |
| 5 | C1-C2-N3-C4 51°; C2-N3-C4-C5 -176°; C5-C6-N7-C8 173°; C1-C2-C12-N13 70° | 0.136 |

C[C@@H](N[C@@H]1C[C@H](N(C)C)CN1)[C@H]1N[C@@H]2CCCN[C@H]12

| conformer | shape | relative energy (eV) |
| --- | --- | --- |
| 1 | C1-C2-N3-C4 -163°; C2-N3-C4-C5 180°; C5-C6-N7-C8 67°; C1-C2-C12-N13 59° | 0.000 |
| 2 | C1-C2-N3-C4 75°; C2-N3-C4-C5 -156°; C5-C6-N7-C8 61°; C1-C2-C12-N13 62° | 0.038 |
| 3 | C1-C2-N3-C4 -97°; C2-N3-C4-C5 47°; C5-C6-N7-C8 -179°; C1-C2-C12-N13 67° | 0.048 |
| 4 | C1-C2-N3-C4 -68°; C2-N3-C4-C5 -57°; C5-C6-N7-C8 -180°; C1-C2-C12-N13 65° | 0.051 |
| 5 | C1-C2-N3-C4 -83°; C2-N3-C4-C5 -171°; C5-C6-N7-C8 -177°; C1-C2-C12-N13 -64° | 0.077 |